**Calculated bond dissociation enthalpies of C=CCC(=O)CC(C)=O (isolated molecules, 298.15 K, ±0.02 eV)**

| bond | radicals formed | bond dissociation enthalpy (eV) |
| --- | --- | --- |
| C-C | vinyl radical ([CH]=C) + [CH2]C(=O)CC(C)=O | 4.090 |
| C-C | allyl radical ([CH2]C=C) + CC(=O)C[C]=O | 3.022 |
| C-C | C=CC[C]=O + [CH2]C(C)=O | 3.356 |
| C-C | [CH2]C(=O)CC=C + acetyl radical (C[C]=O) | 3.347 |
| C-C | C=CCC(=O)C[C]=O + methyl radical ([CH3]) | 3.704 |
| C-H | [CH]=CCC(=O)CC(C)=O + hydrogen atom ([H]) | 4.823 |
| C-H | C=[C]CC(=O)CC(C)=O + hydrogen atom ([H]) | 4.705 |
| C-H | C=C[CH]C(=O)CC(C)=O + hydrogen atom ([H]) | 3.487 |
| C-H | C=CCC(=O)[CH]C(C)=O + hydrogen atom ([H]) | 3.982 |
| C-H | [CH2]C(=O)CC(=O)CC=C + hydrogen atom ([H]) | 4.175 |